Calculated conformers of CC(=O)N(O)[C@]1(S(N)(=O)=O)CS[C@@H](P(C)C)C1 (gas phase, atoms numbered as in the SMILES, hydrogens last, machine-learned potential, ±0.4 kJ/mol)

conformer: shape | relative energy (kJ/mol)
1: C1-C2-N4-O5 -21°; C2-N4-O5-H21 -85°; C2-N4-C6-S7 70°; N4-C6-S7-N8 -82°; C6-S7-N8-H22 -83°; hydrogen bond O5-H···O9 2.03 Å; hydrogen bond N8-H···O3 2.01 Å | 0.00
2: C1-C2-N4-O5 -23°; C2-N4-O5-H21 -80°; C2-N4-C6-S7 65°; N4-C6-S7-N8 -92°; C6-S7-N8-H22 69°; hydrogen bond O5-H···O9 2.07 Å; hydrogen bond N8-H···O3 2.08 Å | 6.87
3: C1-C2-N4-O5 14°; C2-N4-O5-H21 -122°; C2-N4-C6-S7 -58°; N4-C6-S7-N8 87°; C6-S7-N8-H22 -51°; hydrogen bond N8-H···O3 1.96 Å | 7.38
4: C1-C2-N4-O5 15°; C2-N4-O5-H21 -126°; C2-N4-C6-S7 -55°; N4-C6-S7-N8 96°; C6-S7-N8-H22 -79°; hydrogen bond N8-H···O3 2.11 Å | 13.40
5: C1-C2-N4-O5 2°; C2-N4-O5-H21 110°; C2-N4-C6-S7 -98°; N4-C6-S7-N8 68°; C6-S7-N8-H22 111°; hydrogen bond O5-H···O9 1.95 Å | 18.99